Conformers, calculated (isolated molecules, atoms numbered as in the SMILES, hydrogens last, ±0.4 kJ/mol)

CN(C)c1cccc(C(=O)CCl)c1

| conformer | shape | relative energy (kJ/mol) |
| --- | --- | --- |
| 1 | C1-N2-C4-C5 -165°; C7-C8-C9-O10 -175°; C8-C9-C11-Cl12 71° | 0.00 |
| 2 | C1-N2-C4-C5 165°; C7-C8-C9-O10 -177°; C8-C9-C11-Cl12 72° | 0.13 |
| 3 | C1-N2-C4-C5 -161°; C7-C8-C9-O10 -1°; C8-C9-C11-Cl12 -72° | 1.77 |
| 4 | C1-N2-C4-C5 -16°; C7-C8-C9-O10 176°; C8-C9-C11-Cl12 -179° | 2.24 |
| 5 | C1-N2-C4-C5 165°; C7-C8-C9-O10 2°; C8-C9-C11-Cl12 179° | 5.58 |

CN(C)c1cccc(C(=O)CN)c1

| conformer | shape | relative energy (kJ/mol) |
| --- | --- | --- |
| 1 | C1-N2-C4-C5 19°; C7-C8-C9-O10 -179°; C8-C9-C11-N12 -180°; C9-C11-N12-H25 57° | 0.00 |
| 2 | C1-N2-C4-C5 -164°; C7-C8-C9-O10 -2°; C8-C9-C11-N12 -179°; C9-C11-N12-H25 -57° | 2.71 |
| 3 | C1-N2-C4-C5 -164°; C7-C8-C9-O10 -176°; C8-C9-C11-N12 171°; C9-C11-N12-H25 23° | 3.23 |
| 4 | C1-N2-C4-C5 -163°; C7-C8-C9-O10 3°; C8-C9-C11-N12 172°; C9-C11-N12-H25 19°; hydrogen bond N12-H···O10 2.14 Å | 6.17 |

CN(C)c1cccc(C(=O)CO)c1

| conformer | shape | relative energy (kJ/mol) |
| --- | --- | --- |
| 1 | C1-N2-C4-C5 165°; C7-C8-C9-O10 -179°; C8-C9-C11-O12 179°; C9-C11-O12-H25 1°; hydrogen bond O12-H···O10 1.98 Å | 0.00 |
| 2 | C1-N2-C4-C5 -16°; C7-C8-C9-O10 0°; C8-C9-C11-O12 179°; C9-C11-O12-H25 0°; hydrogen bond O12-H···O10 1.97 Å | 2.56 |

CN(C)c1cccc(C(=O)CS(C)(=O)=O)c1

| conformer | shape | relative energy (kJ/mol) |
| --- | --- | --- |
| 1 | C1-N2-C4-C5 163°; C7-C8-C9-O10 -17°; C8-C9-C11-S12 97°; C9-C11-S12-C13 59° | 0.00 |
| 2 | C1-N2-C4-C5 -18°; C7-C8-C9-O10 -19°; C8-C9-C11-S12 97°; C9-C11-S12-C13 61° | 0.13 |
| 3 | C1-N2-C4-C5 19°; C7-C8-C9-O10 -164°; C8-C9-C11-S12 -98°; C9-C11-S12-C13 -63° | 1.06 |
| 4 | C1-N2-C4-C5 -165°; C7-C8-C9-O10 -165°; C8-C9-C11-S12 -98°; C9-C11-S12-C13 -62° | 1.41 |